# Bonds broken and formed (computed, isolated molecules, 298.15 K, bond dissociation enthalpies in kcal/mol, ±0.5 kcal/mol)

Cc1c[nH]c(C(=O)O)n1 + Cl -> O=C(O)c1nc(CCl)c[nH]1 + [H][H]
Broken: C-H in Cc1c[nH]c(C(=O)O)n1 91.8, Cl-H in Cl 103.0
Formed: C-Cl in O=C(O)c1nc(CCl)c[nH]1 72.3, H-H in [H][H] 104.1
ΔH = 194.8 - 176.4 = 18.4 kcal/mol